Geometry, computed (gas phase, Å, at the energy minimum)

49
C16H28N2O2S
H 2.8548 2.4474 2.9457
H 2.3611 -1.3949 -0.6774
C -0.2419 -2.6383 -0.8619
C 0.4935 -2.6995 -4.1767
C -1.1240 0.2235 -0.0701
H 2.0704 -3.3850 -2.0864
H -1.8034 -2.6755 -2.3338
C -1.2994 0.3756 2.4038
N 0.1183 -0.2543 -0.3106
H -2.0391 -0.4212 2.3128
H -2.9822 4.0782 1.5500
H -2.3517 3.0745 2.8444
O 1.1495 0.5501 2.2821
H 2.0230 3.7463 2.0756
C 2.3272 -2.4161 -2.5290
C -2.2818 3.2752 1.7734
H 0.4275 2.2749 0.2480
C 0.8649 1.9481 2.2974
H 2.4684 -2.9207 -4.4732
H 0.4292 2.2099 3.2713
H 0.4078 -2.9231 -5.2376
C 0.3326 -1.2812 -1.3186
H 0.1446 -0.3095 3.8650
H -0.3419 4.2380 2.1387
H -0.2299 -0.9524 -2.1914
H -0.8389 4.1876 0.4566
O -2.0929 -0.1312 -0.7311
H 0.1819 -1.2152 2.3475
C 2.1804 2.6695 2.1215
H -0.1788 -1.8716 -3.9641
C 0.0579 -0.2228 2.7779
H -0.9229 -2.4399 -0.0327
H -3.4288 1.4495 1.3068
H 2.1073 -0.3344 -2.0615
C -1.2638 1.1943 1.1007
S -0.1834 -4.1527 -3.2968
H -1.6428 1.0337 3.2029
C -1.0632 -3.3631 -1.9226
C -0.1319 2.2683 1.1857
H 0.8547 -0.0257 0.3432
C 1.8282 -1.2972 -1.6300
H 3.4150 -2.3550 -2.5590
H 2.6507 2.3500 1.1915
C -0.8427 3.6233 1.3892
H -2.7199 2.2569 -0.0793
H -1.6086 -4.1875 -1.4626
N 1.8706 -2.3303 -3.9123
H 0.5521 -3.2860 -0.4833
C -2.5579 2.0097 0.9704

Structure: C[C@@H]1OCC[C@@]2(C(=O)N[C@H]3CCNCSCC3)CCC[C@@H]12